## Vibrations, computed (gas phase, harmonic)

### CCC(=O)/N=C\N, C4H8N2O

Vibrational wavenumbers, cm⁻¹: 59, 84, 195, 216, 313, 355, 400, 444, 532, 591, 717, 785, 823, 884, 1011, 1035, 1059, 1112, 1119, 1202, 1283, 1323, 1391, 1423, 1439, 1463, 1502, 1509, 1536, 1664, 1704, 3050, 3053, 3084, 3129, 3134, 3149, 3507, 3720
Zero-point energy: 78.6 kcal/mol
Entropy at 298.15 K (vibrations below 60 cm^-1 counted as 60): 361.2 J/(mol K)
Rotational constants (GHz): 7.636, 1.565, 1.320

### CCC(=O)/N=C/OC(C)=O, C6H9NO3

Vibrational wavenumbers, cm⁻¹: 32, 50, 66, 96, 105, 131, 209, 215, 260, 285, 327, 460, 524, 578, 593, 656, 670, 814, 841, 964, 1006, 1014, 1029, 1072, 1090, 1109, 1143, 1217, 1246, 1285, 1368, 1402, 1412, 1426, 1465, 1478, 1485, 1502, 1510, 1713, 1773, 1841, 3046, 3057, 3069, 3082, 3135, 3140, 3145, 3164, 3189
Zero-point energy: 93.6 kcal/mol
Entropy at 298.15 K (vibrations below 60 cm^-1 counted as 60): 446.3 J/(mol K)
Rotational constants (GHz): 4.603, 0.491, 0.470

### CCC(=O)/N=C/c1ccc(N)cc1, C10H12N2O

Vibrational wavenumbers, cm⁻¹: 36, 49, 65, 84, 131, 198, 202, 224, 255, 318, 331, 362, 397, 423, 486, 516, 545, 570, 585, 650, 669, 735, 797, 814, 830, 845, 858, 913, 961, 991, 1014, 1028, 1030, 1084, 1092, 1109, 1143, 1165, 1193, 1265, 1282, 1320, 1337, 1362, 1382, 1408, 1424, 1464, 1473, 1502, 1509, 1560, 1621, 1650, 1661, 1676, 1756, 3045, 3054, 3056, 3080, 3131, 3138, 3172, 3176, 3188, 3207, 3581, 3688
Zero-point energy: 128.5 kcal/mol
Entropy at 298.15 K (vibrations below 60 cm^-1 counted as 60): 469.9 J/(mol K)
Rotational constants (GHz): 3.231, 0.284, 0.266

### CCC(=O)/N=C\c1ccc(N)cc1, C10H12N2O

Vibrational wavenumbers, cm⁻¹: 28, 39, 72, 102, 127, 187, 211, 222, 275, 328, 365, 383, 406, 419, 501, 535, 544, 569, 637, 639, 670, 732, 788, 810, 831, 836, 848, 866, 953, 981, 986, 1012, 1030, 1086, 1091, 1112, 1153, 1162, 1206, 1237, 1288, 1323, 1337, 1367, 1380, 1421, 1435, 1465, 1480, 1500, 1507, 1560, 1625, 1653, 1672, 1710, 1754, 3039, 3053, 3081, 3094, 3128, 3140, 3171, 3178, 3188, 3219, 3579, 3686
Zero-point energy: 128.7 kcal/mol
Entropy at 298.15 K (vibrations below 60 cm^-1 counted as 60): 465.4 J/(mol K)
Rotational constants (GHz): 1.554, 0.442, 0.383